Vibrations of NC[C@@H](CCl)Oc1ccccc1, C9H12ClNO, calculated (gas phase, harmonic):

Frequencies (harmonic, cm-1): 40, 45, 81, 104, 176, 199, 230, 244, 294, 323, 399, 422, 487, 507, 520, 607, 623, 705, 764, 785, 793, 834, 840, 887, 904, 910, 980, 998, 1013, 1033, 1050, 1089, 1100, 1111, 1130, 1171, 1182, 1199, 1248, 1269, 1290, 1330, 1352, 1360, 1377, 1404, 1420, 1489, 1491, 1497, 1532, 1637, 1651, 1668, 3042, 3053, 3094, 3110, 3160, 3186, 3192, 3205, 3211, 3216, 3506, 3593
Zero-point energy: 522.5 kJ/mol
Entropy at 298.15 K (vibrations below 60 cm^-1 counted as 60): 451.2 J/(mol K)
Rotational constants (GHz): 1.264, 0.462, 0.368